**Bond dissociation enthalpies (calculated, isolated molecules, 298.15 K, from a machine-learned potential, ±2 kJ/mol)**

COc1cccc2ccc(C(F)(F)F)cc12:

{"bond": "C-O", "radicals_formed": "[CH3] + [O]c1cccc2ccc(C(F)(F)F)cc12", "bond_dissociation_enthalpy_kj_per_mol": 255}
{"bond": "C-H", "radicals_formed": "[CH2]Oc1cccc2ccc(C(F)(F)F)cc12 + [H]", "bond_dissociation_enthalpy_kj_per_mol": 411}
{"bond": "C-O", "radicals_formed": "C[O] + FC(F)(F)c1ccc2ccc[c]c2c1", "bond_dissociation_enthalpy_kj_per_mol": 432}
{"bond": "C-C", "radicals_formed": "COc1cccc2cc[c]cc12 + F[C](F)F", "bond_dissociation_enthalpy_kj_per_mol": 466}
{"bond": "C-H", "radicals_formed": "COc1c[c]cc2ccc(C(F)(F)F)cc12 + [H]", "bond_dissociation_enthalpy_kj_per_mol": 471}
{"bond": "C-H", "radicals_formed": "COc1[c]ccc2ccc(C(F)(F)F)cc12 + [H]", "bond_dissociation_enthalpy_kj_per_mol": 473}
{"bond": "C-H", "radicals_formed": "COc1cccc2[c]cc(C(F)(F)F)cc12 + [H]", "bond_dissociation_enthalpy_kj_per_mol": 476}
{"bond": "C-H", "radicals_formed": "COc1cccc2c[c]c(C(F)(F)F)cc12 + [H]", "bond_dissociation_enthalpy_kj_per_mol": 478}
{"bond": "C-H", "radicals_formed": "COc1cc[c]c2ccc(C(F)(F)F)cc12 + [H]", "bond_dissociation_enthalpy_kj_per_mol": 478}
{"bond": "C-H", "radicals_formed": "COc1cccc2ccc(C(F)(F)F)[c]c12 + [H]", "bond_dissociation_enthalpy_kj_per_mol": 482}
{"bond": "C-F", "radicals_formed": "COc1cccc2ccc([C](F)F)cc12 + [F]", "bond_dissociation_enthalpy_kj_per_mol": 496}

COc1cccc2ccc(C)cc12:

{"bond": "C-O", "radicals_formed": "[CH3] + Cc1ccc2cccc([O])c2c1", "bond_dissociation_enthalpy_kj_per_mol": 247}
{"bond": "C-H", "radicals_formed": "[CH2]c1ccc2cccc(OC)c2c1 + [H]", "bond_dissociation_enthalpy_kj_per_mol": 371}
{"bond": "C-H", "radicals_formed": "[CH2]Oc1cccc2ccc(C)cc12 + [H]", "bond_dissociation_enthalpy_kj_per_mol": 409}
{"bond": "C-O", "radicals_formed": "C[O] + Cc1ccc2ccc[c]c2c1", "bond_dissociation_enthalpy_kj_per_mol": 429}
{"bond": "C-C", "radicals_formed": "COc1cccc2cc[c]cc12 + [CH3]", "bond_dissociation_enthalpy_kj_per_mol": 433}
{"bond": "C-H", "radicals_formed": "COc1cccc2c[c]c(C)cc12 + [H]", "bond_dissociation_enthalpy_kj_per_mol": 471}
{"bond": "C-H", "radicals_formed": "COc1c[c]cc2ccc(C)cc12 + [H]", "bond_dissociation_enthalpy_kj_per_mol": 471}
{"bond": "C-H", "radicals_formed": "COc1[c]ccc2ccc(C)cc12 + [H]", "bond_dissociation_enthalpy_kj_per_mol": 472}
{"bond": "C-H", "radicals_formed": "COc1cccc2[c]cc(C)cc12 + [H]", "bond_dissociation_enthalpy_kj_per_mol": 473}
{"bond": "C-H", "radicals_formed": "COc1cccc2ccc(C)[c]c12 + [H]", "bond_dissociation_enthalpy_kj_per_mol": 476}
{"bond": "C-H", "radicals_formed": "COc1cc[c]c2ccc(C)cc12 + [H]", "bond_dissociation_enthalpy_kj_per_mol": 476}

COc1cccc2ccc(C3CC3)cc12:

{"bond": "C-O", "radicals_formed": "[CH3] + [O]c1cccc2ccc(C3CC3)cc12", "bond_dissociation_enthalpy_kj_per_mol": 245}
{"bond": "C-H", "radicals_formed": "COc1cccc2ccc([C]3CC3)cc12 + [H]", "bond_dissociation_enthalpy_kj_per_mol": 405}
{"bond": "C-H", "radicals_formed": "[CH2]Oc1cccc2ccc(C3CC3)cc12 + [H]", "bond_dissociation_enthalpy_kj_per_mol": 409}
{"bond": "C-O", "radicals_formed": "C[O] + [c]1cccc2ccc(C3CC3)cc12", "bond_dissociation_enthalpy_kj_per_mol": 429}
{"bond": "C-H", "radicals_formed": "COc1cccc2ccc(C3[CH]C3)cc12 + [H]", "bond_dissociation_enthalpy_kj_per_mol": 453}
{"bond": "C-H", "radicals_formed": "COc1cccc2c[c]c(C3CC3)cc12 + [H]", "bond_dissociation_enthalpy_kj_per_mol": 468}
{"bond": "C-H", "radicals_formed": "COc1c[c]cc2ccc(C3CC3)cc12 + [H]", "bond_dissociation_enthalpy_kj_per_mol": 471}
{"bond": "C-H", "radicals_formed": "COc1[c]ccc2ccc(C3CC3)cc12 + [H]", "bond_dissociation_enthalpy_kj_per_mol": 472}
{"bond": "C-C", "radicals_formed": "COc1cccc2cc[c]cc12 + [CH]1CC1", "bond_dissociation_enthalpy_kj_per_mol": 472}
{"bond": "C-H", "radicals_formed": "COc1cccc2[c]cc(C3CC3)cc12 + [H]", "bond_dissociation_enthalpy_kj_per_mol": 473}
{"bond": "C-H", "radicals_formed": "COc1cccc2ccc(C3CC3)[c]c12 + [H]", "bond_dissociation_enthalpy_kj_per_mol": 475}
{"bond": "C-H", "radicals_formed": "COc1cc[c]c2ccc(C3CC3)cc12 + [H]", "bond_dissociation_enthalpy_kj_per_mol": 476}

COc1cccc2ccc(C=O)cc12:

{"bond": "C-O", "radicals_formed": "[CH3] + [O]c1cccc2ccc(C=O)cc12", "bond_dissociation_enthalpy_kj_per_mol": 253}
{"bond": "C-H", "radicals_formed": "COc1cccc2ccc([C]=O)cc12 + [H]", "bond_dissociation_enthalpy_kj_per_mol": 381}
{"bond": "C-H", "radicals_formed": "[CH2]Oc1cccc2ccc(C=O)cc12 + [H]", "bond_dissociation_enthalpy_kj_per_mol": 411}
{"bond": "C-C", "radicals_formed": "COc1cccc2cc[c]cc12 + [CH]=O", "bond_dissociation_enthalpy_kj_per_mol": 419}
{"bond": "C-O", "radicals_formed": "C[O] + O=Cc1ccc2ccc[c]c2c1", "bond_dissociation_enthalpy_kj_per_mol": 432}
{"bond": "C-H", "radicals_formed": "COc1c[c]cc2ccc(C=O)cc12 + [H]", "bond_dissociation_enthalpy_kj_per_mol": 471}
{"bond": "C-H", "radicals_formed": "COc1[c]ccc2ccc(C=O)cc12 + [H]", "bond_dissociation_enthalpy_kj_per_mol": 473}
{"bond": "C-H", "radicals_formed": "COc1cccc2[c]cc(C=O)cc12 + [H]", "bond_dissociation_enthalpy_kj_per_mol": 474}
{"bond": "C-H", "radicals_formed": "COc1cc[c]c2ccc(C=O)cc12 + [H]", "bond_dissociation_enthalpy_kj_per_mol": 478}
{"bond": "C-H", "radicals_formed": "COc1cccc2ccc(C=O)[c]c12 + [H]", "bond_dissociation_enthalpy_kj_per_mol": 479}
{"bond": "C-H", "radicals_formed": "COc1cccc2c[c]c(C=O)cc12 + [H]", "bond_dissociation_enthalpy_kj_per_mol": 479}

COc1cccc2ccc(Cl)cc12:

{"bond": "C-O", "radicals_formed": "[CH3] + [O]c1cccc2ccc(Cl)cc12", "bond_dissociation_enthalpy_kj_per_mol": 250}
{"bond": "C-Cl", "radicals_formed": "COc1cccc2cc[c]cc12 + [Cl]", "bond_dissociation_enthalpy_kj_per_mol": 407}
{"bond": "C-H", "radicals_formed": "[CH2]Oc1cccc2ccc(Cl)cc12 + [H]", "bond_dissociation_enthalpy_kj_per_mol": 410}
{"bond": "C-O", "radicals_formed": "C[O] + Clc1ccc2ccc[c]c2c1", "bond_dissociation_enthalpy_kj_per_mol": 431}
{"bond": "C-H", "radicals_formed": "COc1c[c]cc2ccc(Cl)cc12 + [H]", "bond_dissociation_enthalpy_kj_per_mol": 471}
{"bond": "C-H", "radicals_formed": "COc1[c]ccc2ccc(Cl)cc12 + [H]", "bond_dissociation_enthalpy_kj_per_mol": 473}
{"bond": "C-H", "radicals_formed": "COc1cccc2[c]cc(Cl)cc12 + [H]", "bond_dissociation_enthalpy_kj_per_mol": 474}
{"bond": "C-H", "radicals_formed": "COc1cc[c]c2ccc(Cl)cc12 + [H]", "bond_dissociation_enthalpy_kj_per_mol": 477}
{"bond": "C-H", "radicals_formed": "COc1cccc2c[c]c(Cl)cc12 + [H]", "bond_dissociation_enthalpy_kj_per_mol": 479}
{"bond": "C-H", "radicals_formed": "COc1cccc2ccc(Cl)[c]c12 + [H]", "bond_dissociation_enthalpy_kj_per_mol": 483}

COc1cccc2ccc(F)cc12:

{"bond": "C-O", "radicals_formed": "[CH3] + [O]c1cccc2ccc(F)cc12", "bond_dissociation_enthalpy_kj_per_mol": 249}
{"bond": "C-H", "radicals_formed": "[CH2]Oc1cccc2ccc(F)cc12 + [H]", "bond_dissociation_enthalpy_kj_per_mol": 410}
{"bond": "C-O", "radicals_formed": "C[O] + Fc1ccc2ccc[c]c2c1", "bond_dissociation_enthalpy_kj_per_mol": 430}
{"bond": "C-H", "radicals_formed": "COc1c[c]cc2ccc(F)cc12 + [H]", "bond_dissociation_enthalpy_kj_per_mol": 472}
{"bond": "C-H", "radicals_formed": "COc1[c]ccc2ccc(F)cc12 + [H]", "bond_dissociation_enthalpy_kj_per_mol": 473}
{"bond": "C-H", "radicals_formed": "COc1cccc2[c]cc(F)cc12 + [H]", "bond_dissociation_enthalpy_kj_per_mol": 475}
{"bond": "C-H", "radicals_formed": "COc1cc[c]c2ccc(F)cc12 + [H]", "bond_dissociation_enthalpy_kj_per_mol": 477}
{"bond": "C-H", "radicals_formed": "COc1cccc2c[c]c(F)cc12 + [H]", "bond_dissociation_enthalpy_kj_per_mol": 482}
{"bond": "C-H", "radicals_formed": "COc1cccc2ccc(F)[c]c12 + [H]", "bond_dissociation_enthalpy_kj_per_mol": 488}
{"bond": "C-F", "radicals_formed": "COc1cccc2cc[c]cc12 + [F]", "bond_dissociation_enthalpy_kj_per_mol": 530}

COc1cccc2ccc(N(C)C)cc12:

{"bond": "C-O", "radicals_formed": "[CH3] + CN(C)c1ccc2cccc([O])c2c1", "bond_dissociation_enthalpy_kj_per_mol": 238}
{"bond": "C-N", "radicals_formed": "C[N]c1ccc2cccc(OC)c2c1 + [CH3]", "bond_dissociation_enthalpy_kj_per_mol": 286}
{"bond": "C-H", "radicals_formed": "[CH2]N(C)c1ccc2cccc(OC)c2c1 + [H]", "bond_dissociation_enthalpy_kj_per_mol": 377}
{"bond": "C-N", "radicals_formed": "COc1cccc2cc[c]cc12 + C[N]C", "bond_dissociation_enthalpy_kj_per_mol": 397}
{"bond": "C-H", "radicals_formed": "[CH2]Oc1cccc2ccc(N(C)C)cc12 + [H]", "bond_dissociation_enthalpy_kj_per_mol": 409}
{"bond": "C-O", "radicals_formed": "C[O] + CN(C)c1ccc2ccc[c]c2c1", "bond_dissociation_enthalpy_kj_per_mol": 429}
{"bond": "C-H", "radicals_formed": "COc1cccc2c[c]c(N(C)C)cc12 + [H]", "bond_dissociation_enthalpy_kj_per_mol": 465}
{"bond": "C-H", "radicals_formed": "COc1[c]ccc2ccc(N(C)C)cc12 + [H]", "bond_dissociation_enthalpy_kj_per_mol": 471}
{"bond": "C-H", "radicals_formed": "COc1c[c]cc2ccc(N(C)C)cc12 + [H]", "bond_dissociation_enthalpy_kj_per_mol": 471}
{"bond": "C-H", "radicals_formed": "COc1cccc2[c]cc(N(C)C)cc12 + [H]", "bond_dissociation_enthalpy_kj_per_mol": 472}
{"bond": "C-H", "radicals_formed": "COc1cccc2ccc(N(C)C)[c]c12 + [H]", "bond_dissociation_enthalpy_kj_per_mol": 473}
{"bond": "C-H", "radicals_formed": "COc1cc[c]c2ccc(N(C)C)cc12 + [H]", "bond_dissociation_enthalpy_kj_per_mol": 476}

COc1cccc2ccc(NC(C)=O)cc12:

{"bond": "C-O", "radicals_formed": "[CH3] + CC(=O)Nc1ccc2cccc([O])c2c1", "bond_dissociation_enthalpy_kj_per_mol": 242}
{"bond": "C-N", "radicals_formed": "COc1cccc2ccc([NH])cc12 + C[C]=O", "bond_dissociation_enthalpy_kj_per_mol": 338}
{"bond": "C-C", "radicals_formed": "COc1cccc2ccc(N[C]=O)cc12 + [CH3]", "bond_dissociation_enthalpy_kj_per_mol": 367}
{"bond": "N-H", "radicals_formed": "COc1cccc2ccc([N]C(C)=O)cc12 + [H]", "bond_dissociation_enthalpy_kj_per_mol": 393}
{"bond": "C-H", "radicals_formed": "[CH2]C(=O)Nc1ccc2cccc(OC)c2c1 + [H]", "bond_dissociation_enthalpy_kj_per_mol": 409}
{"bond": "C-H", "radicals_formed": "[CH2]Oc1cccc2ccc(NC(C)=O)cc12 + [H]", "bond_dissociation_enthalpy_kj_per_mol": 409}
{"bond": "C-O", "radicals_formed": "C[O] + CC(=O)Nc1ccc2ccc[c]c2c1", "bond_dissociation_enthalpy_kj_per_mol": 429}
{"bond": "C-N", "radicals_formed": "COc1cccc2cc[c]cc12 + CC([NH])=O", "bond_dissociation_enthalpy_kj_per_mol": 459}
{"bond": "C-H", "radicals_formed": "COc1c[c]cc2ccc(NC(C)=O)cc12 + [H]", "bond_dissociation_enthalpy_kj_per_mol": 471}
{"bond": "C-H", "radicals_formed": "COc1[c]ccc2ccc(NC(C)=O)cc12 + [H]", "bond_dissociation_enthalpy_kj_per_mol": 472}
{"bond": "C-H", "radicals_formed": "COc1cccc2c[c]c(NC(C)=O)cc12 + [H]", "bond_dissociation_enthalpy_kj_per_mol": 472}
{"bond": "C-H", "radicals_formed": "COc1cccc2[c]cc(NC(C)=O)cc12 + [H]", "bond_dissociation_enthalpy_kj_per_mol": 473}
{"bond": "C-H", "radicals_formed": "COc1cc[c]c2ccc(NC(C)=O)cc12 + [H]", "bond_dissociation_enthalpy_kj_per_mol": 477}
{"bond": "C-H", "radicals_formed": "COc1cccc2ccc(NC(C)=O)[c]c12 + [H]", "bond_dissociation_enthalpy_kj_per_mol": 478}